## Calculated enthalpies of isomers (isolated molecules, 298.15 K)

### C7H7N3O2S (±2 kJ/mol)

isomer	relative enthalpy (kJ/mol)
C#CCCO/C(=N/O)c1cnsn1	386.5
C#Cc1nsc(C(=O)OCCN)n1	194.3
CS(=O)(=O)c1ccc2n[nH]nc2c1	123.3
CS(=O)(=O)c1cnc2[nH]ncc2c1	82.0
NS(=O)(=O)c1ccc2[nH]ncc2c1	51.7
CS(=O)(=O)c1cc2nc[nH]c2cn1	34.4
N#Cc1cc(N)cc(S(N)(=O)=O)c1	30.0
NS(=O)(=O)c1nc2ccccc2[nH]1	0.0

### C16H22N6 (±1.3 kJ/mol)

isomer	relative enthalpy (kJ/mol)
c1ncc2c(n1)[C@H]1CCCC[C@]1(CCCn1ncnn1)CC2	1.5
c1ncc2c(n1)[C@H]1CCCC[C@@]1(CCCn1ncnn1)CC2	0.0

### C10H12FNO4 (±3 kJ/mol)

isomer	relative enthalpy (kJ/mol)
O=[N+]([O-])c1ccc(COCOCCF)cc1	77.7
COC(C[N+](=O)[O-])(OC)c1ccc(F)cc1	67.6
COC(Cc1ccc(F)cc1)(OC)[N+](=O)[O-]	64.0
CO[C@](O)(CCF)c1ccc([N+](=O)[O-])cc1	10.1
O=[N+]([O-])c1ccc(C[C@H](O)[C@H](O)CF)cc1	0.0

### C6H10ClNO2 (±0.8 kJ/mol)

isomer	relative enthalpy (kJ/mol)
COC[C@H]1NC(=O)[C@H]1CCl	5.3
COC[C@H]1NC(=O)[C@@H]1CCl	0.0

### C8H9ClF3N5O3 (±1.3 kJ/mol)

isomer	relative enthalpy (kJ/mol)
CNc1nc(Cl)nc([C@H](CO)/C(=N/O)OC(F)(F)F)n1	6.1
CNc1nc(Cl)nc([C@H](CO)/C(=N\O)OC(F)(F)F)n1	0.0

### C12H18N6O3S2 (±1.4 kJ/mol)

isomer	relative enthalpy (kJ/mol)
CN(C)[C@]1(NS(=O)(=O)[C@H]2CC[C@H]2C#Cc2nnno2)CNCS1	10.0
CN(C)[C@]1(NS(=O)(=O)[C@@H]2CC[C@@H]2C#Cc2nnno2)CNCS1	1.9
CN(C)[C@]1(NS(=O)(=O)[C@H]2CC[C@@H]2C#Cc2nnno2)CNCS1	0.9
CN(C)[C@]1(NS(=O)(=O)[C@@H]2CC[C@H]2C#Cc2nnno2)CNCS1	0.0

### C7H11NO (±0.8 kJ/mol)

isomer	relative enthalpy (kJ/mol)
C#CC[C@H]1O[C@H]1N(C)C	0.1
C#CC[C@H]1O[C@@H]1N(C)C	0.0

### C10H21N3O2 (±1 kJ/mol)

isomer	relative enthalpy (kJ/mol)
CCO/C=C(/OC)[C@H]1NN[C@H](C)[C@@H]1NC	12.9
CCO/C=C(/OC)[C@H]1NN[C@@H](C)[C@@H]1NC	5.9
CCO/C=C(\OC)[C@H]1NN[C@H](C)[C@H]1NC	3.4
CCO/C=C(/OC)[C@H]1NN[C@H](C)[C@H]1NC	0.0